**Effects of one substituent (calculated, isolated molecules, 298.15 K, machine-learned potential, ±2 kJ/mol)**

**Bond dissociation enthalpy**

substituent      molecule                  product                            bond dissociation enthalpy (kJ/mol)
2-furyl          CN(CF)C(=O)Cc1ccco1       CN(CF)C(=O)[CH]c1ccco1 + [H]       337
amino            CN(CF)C(=O)CN             CN(CF)C(=O)[CH]N + [H]             338
vinyl            C=CCC(=O)N(C)CF           C=C[CH]C(=O)N(C)CF + [H]           344
acetamido        CC(=O)NCC(=O)N(C)CF       CC(=O)N[CH]C(=O)N(C)CF + [H]       354
mercapto         CN(CF)C(=O)CS             CN(CF)C(=O)[CH]S + [H]             355
propynyl         CC#CCC(=O)N(C)CF          CC#C[CH]C(=O)N(C)CF + [H]          363
methylthio       CSCC(=O)N(C)CF            CS[CH]C(=O)N(C)CF + [H]            368
methoxy          COCC(=O)N(C)CF            CO[CH]C(=O)N(C)CF + [H]            377
cyclopropyl      CN(CF)C(=O)CC1CC1         CN(CF)C(=O)[CH]C1CC1 + [H]         380
formyl           CN(CF)C(=O)CC=O           CN(CF)C(=O)[CH]C=O + [H]           382
cyano            CN(CF)C(=O)CC#N           CN(CF)C(=O)[CH]C#N + [H]           388
acetoxy          CC(=O)OCC(=O)N(C)CF       CC(=O)O[CH]C(=O)N(C)CF + [H]       391
carbamoyl        CN(CF)C(=O)CC(N)=O        CN(CF)C(=O)[CH]C(N)=O + [H]        392
acetyl           CC(=O)CC(=O)N(C)CF        CC(=O)[CH]C(=O)N(C)CF + [H]        394
isopropyl        CC(C)CC(=O)N(C)CF         CC(C)[CH]C(=O)N(C)CF + [H]         396
tert-butyl       CN(CF)C(=O)CC(C)(C)C      CN(CF)C(=O)[CH]C(C)(C)C + [H]      397
chloro           CN(CF)C(=O)CCl            CN(CF)C(=O)[CH]Cl + [H]            398
methoxycarbonyl  COC(=O)CC(=O)N(C)CF       COC(=O)[CH]C(=O)N(C)CF + [H]       402
nitro            CN(CF)C(=O)C[N+](=O)[O-]  CN(CF)C(=O)[CH][N+](=O)[O-] + [H]  410
H                CC(=O)N(C)CF              [CH2]C(=O)N(C)CF + [H]             414

substituent      molecule                 product                          bond dissociation enthalpy (kJ/mol)
diazomethyl      COC(=O)CC(C)C=[N+]=[N-]  COC(=O)C[C](C)C=[N+]=[N-] + [H]  307
phenyl           COC(=O)CC(C)c1ccccc1     COC(=O)C[C](C)c1ccccc1 + [H]     367
azido            COC(=O)CC(C)N=[N+]=[N-]  COC(=O)C[C](C)N=[N+]=[N-] + [H]  378
dimethylamino    COC(=O)CC(C)N(C)C        COC(=O)C[C](C)N(C)C + [H]        382
methylthio       COC(=O)CC(C)SC           COC(=O)C[C](C)SC + [H]           384
carboxy          COC(=O)CC(C)C(=O)O       COC(=O)C[C](C)C(=O)O + [H]       384
methoxycarbonyl  COC(=O)CC(C)C(=O)OC      COC(=O)C[C](C)C(=O)OC + [H]      386
carbamoyl        COC(=O)CC(C)C(N)=O       COC(=O)C[C](C)C(N)=O + [H]       392
hydroxy          COC(=O)CC(C)O            COC(=O)C[C](C)O + [H]            392
mercapto         COC(=O)CC(C)S            COC(=O)C[C](C)S + [H]            393
acetamido        COC(=O)CC(C)NC(C)=O      COC(=O)C[C](C)NC(C)=O + [H]      397
cyclopropyl      COC(=O)CC(C)C1CC1        COC(=O)C[C](C)C1CC1 + [H]        403
isopropyl        COC(=O)CC(C)C(C)C        COC(=O)C[C](C)C(C)C + [H]        404
benzyl           COC(=O)CC(C)Cc1ccccc1    COC(=O)C[C](C)Cc1ccccc1 + [H]    405
tert-butyl       COC(=O)CC(C)C(C)(C)C     COC(=O)C[C](C)C(C)(C)C + [H]     405
hydroxymethyl    COC(=O)CC(C)CO           COC(=O)C[C](C)CO + [H]           406
chloro           COC(=O)CC(C)Cl           COC(=O)C[C](C)Cl + [H]           407
ethyl            CCC(C)CC(=O)OC           CC[C](C)CC(=O)OC + [H]           407
fluoro           COC(=O)CC(C)F            COC(=O)C[C](C)F + [H]            414
H                CCCC(=O)OC               C[CH]CC(=O)OC + [H]              415

**Deprotonation enthalpy**

substituent      molecule                product                     deprotonation enthalpy (kJ/mol)
carboxy          CN(CS)C(=O)CC(=O)O      CN(CS)C(=O)[CH-]C(=O)O      1398
formyl           CN(CS)C(=O)CC=O         CN(CS)C(=O)[CH-]C=O         1417
cyano            CN(CS)C(=O)CC#N         CN(CS)C(=O)[CH-]C#N         1421
methylsulfonyl   CN(CS)C(=O)CS(C)(=O)=O  CN(CS)C(=O)[CH-]S(C)(=O)=O  1438
trifluoromethyl  CN(CS)C(=O)CC(F)(F)F    CN(CS)C(=O)[CH-]C(F)(F)F    1461
cyanomethyl      CN(CS)C(=O)CCC#N        CN(CS)C(=O)[CH-]CC#N        1486
methylthio       CSCC(=O)N(C)CS          CS[CH-]C(=O)N(C)CS          1496
mercapto         CN(CS)C(=O)CS           CN(CS)C(=O)[CH-]S           1498
bromo            CN(CS)C(=O)CBr          CN(CS)C(=O)[CH-]Br          1499
chloro           CN(CS)C(=O)CCl          CN(CS)C(=O)[CH-]Cl          1501
hydroxymethyl    CN(CS)C(=O)CCO          CN(CS)C(=O)[CH-]CO          1509
benzyl           CN(CS)C(=O)CCc1ccccc1   CN(CS)C(=O)[CH-]Cc1ccccc1   1514
hydroxy          CN(CS)C(=O)CO           CN(CS)C(=O)[CH-]O           1529
cyclopropyl      CN(CS)C(=O)CC1CC1       CN(CS)C(=O)[CH-]C1CC1       1529
isopropyl        CC(C)CC(=O)N(C)CS       CC(C)[CH-]C(=O)N(C)CS       1531
amino            CN(CS)C(=O)CN           CN(CS)C(=O)[CH-]N           1534
dimethylamino    CN(C)CC(=O)N(C)CS       CN(C)[CH-]C(=O)N(C)CS       1534
ethyl            CCCC(=O)N(C)CS          CC[CH-]C(=O)N(C)CS          1535
methoxy          COCC(=O)N(C)CS          CO[CH-]C(=O)N(C)CS          1536
H                CC(=O)N(C)CS            [CH2-]C(=O)N(C)CS           1542